Conformers (computed, isolated molecules, atoms numbered as in the SMILES, hydrogens last, ±0.1 kcal/mol)

CC[N@@]1C[C@@H]1S(C)(=O)=O

conformer  shape                                 energy above the lowest (kcal/mol)
1          C1-C2-N3-C4 -153°; C4-C5-S6-C7 -128°  0.00
2          C1-C2-N3-C4 -154°; C4-C5-S6-C7 -34°   1.07
3          C1-C2-N3-C4 89°; C4-C5-S6-C7 -33°     1.44
4          C1-C2-N3-C4 -154°; C4-C5-S6-C7 93°    2.18
5          C1-C2-N3-C4 88°; C4-C5-S6-C7 93°      2.55

O=C(Oc1nc2ccccc2o1)[C@@H]1OO[C@@H]2CC[C@](Cl)(B(O)O)[C@@H]21

conformer  shape                                                                                                                             energy above the lowest (kcal/mol)
1          O1-C2-O3-C4 17°; C2-O3-C4-N5 77°; O1-C2-C13-O14 71°; C18-C19-B21-O22 27°; C19-B21-O22-H35 -180°; hydrogen bond O23-H···N5 2.09 Å  0.00
2          O1-C2-O3-C4 9°; C2-O3-C4-N5 91°; O1-C2-C13-O14 3°; C18-C19-B21-O22 -166°; C19-B21-O22-H35 -177°                                   1.01
3          O1-C2-O3-C4 18°; C2-O3-C4-N5 64°; O1-C2-C13-O14 -6°; C18-C19-B21-O22 150°; C19-B21-O22-H35 5°; hydrogen bond O22-H···N5 1.94 Å    2.70
4          O1-C2-O3-C4 14°; C2-O3-C4-N5 54°; O1-C2-C13-O14 -5°; C18-C19-B21-O22 23°; C19-B21-O22-H35 174°                                    5.39
5          O1-C2-O3-C4 -1°; C2-O3-C4-N5 99°; O1-C2-C13-O14 -24°; C18-C19-B21-O22 180°; C19-B21-O22-H35 177°                                  10.16

CC(=O)N[C@@H]1CO[C@@H]([N+](=O)[O-])C1

conformer  shape                                                   energy above the lowest (kcal/mol)
1          C1-C2-N4-C5 -176°; C2-N4-C5-C6 -173°; O7-C8-N9-O10 32°  0.00
2          C1-C2-N4-C5 -178°; C2-N4-C5-C6 60°; O7-C8-N9-O10 32°    0.43
3          C1-C2-N4-C5 178°; C2-N4-C5-C6 -76°; O7-C8-N9-O10 24°    0.65
4          C1-C2-N4-C5 -173°; C2-N4-C5-C6 -63°; O7-C8-N9-O10 24°   0.97
5          C1-C2-N4-C5 -178°; C2-N4-C5-C6 -166°; O7-C8-N9-O10 29°  1.12

CC(=O)N[C@@H]1CO[C@H]([N+](=O)[O-])C1

conformer  shape                                                                                     energy above the lowest (kcal/mol)
1          C1-C2-N4-C5 -176°; C2-N4-C5-C6 -164°; O7-C8-N9-O10 -23°; hydrogen bond N4-H···O10 2.25 Å  0.00
2          C1-C2-N4-C5 176°; C2-N4-C5-C6 -82°; O7-C8-N9-O10 154°                                     3.05
3          C1-C2-N4-C5 178°; C2-N4-C5-C6 -87°; O7-C8-N9-O10 -31°                                     3.05
4          C1-C2-N4-C5 -178°; C2-N4-C5-C6 65°; O7-C8-N9-O10 177°                                     3.84

O=C(/C=C/[C@@H](O)[SiH3])c1ccccc1

conformer  shape                                                                      energy above the lowest (kcal/mol)
1          O1-C2-C3-C4 -10°; C3-C4-C5-O6 -13°; C4-C5-O6-H17 -58°; O1-C2-C8-C9 -16°    0.00
2          O1-C2-C3-C4 10°; C3-C4-C5-O6 -8°; C4-C5-O6-H17 -180°; O1-C2-C8-C9 13°      0.80
3          O1-C2-C3-C4 13°; C3-C4-C5-O6 -6°; C4-C5-O6-H17 69°; O1-C2-C8-C9 14°        1.04
4          O1-C2-C3-C4 -150°; C3-C4-C5-O6 -10°; C4-C5-O6-H17 -57°; O1-C2-C8-C9 -147°  1.09
5          O1-C2-C3-C4 153°; C3-C4-C5-O6 -14°; C4-C5-O6-H17 -55°; O1-C2-C8-C9 145°    1.43

O=C(/C=C\[C@@H](O)[SiH3])c1ccccc1

conformer  shape                                                                                                   energy above the lowest (kcal/mol)
1          O1-C2-C3-C4 -16°; C3-C4-C5-O6 -29°; C4-C5-O6-H17 53°; O1-C2-C8-C9 160°; hydrogen bond O6-H···O1 1.76 Å  0.00
2          O1-C2-C3-C4 10°; C3-C4-C5-O6 169°; C4-C5-O6-H17 119°; O1-C2-C8-C9 15°                                   0.07
3          O1-C2-C3-C4 5°; C3-C4-C5-O6 -40°; C4-C5-O6-H17 51°; O1-C2-C8-C9 -158°; hydrogen bond O6-H···O1 1.74 Å   0.62
4          O1-C2-C3-C4 14°; C3-C4-C5-O6 156°; C4-C5-O6-H17 -75°; O1-C2-C8-C9 -165°                                 0.79
5          O1-C2-C3-C4 -27°; C3-C4-C5-O6 75°; C4-C5-O6-H17 -68°; O1-C2-C8-C9 162°; hydrogen bond O6-H···O1 1.96 Å  1.74